**Effects of one substituent, computed (gas phase, 298.15 K, ±2 kJ/mol)**

**Bond dissociation enthalpy**

substituent	molecule	product	bond dissociation enthalpy (kJ/mol)
ethynyl	C#CC1CCN([N+](=O)[O-])CC1	C#CC1[CH]CN([N+](=O)[O-])CC1 + [H]	424.3
dimethylamino	CN(C)C1CCN([N+](=O)[O-])CC1	CN(C)C1[CH]CN([N+](=O)[O-])CC1 + [H]	418.6
phenyl	O=[N+]([O-])N1CCC(c2ccccc2)CC1	O=[N+]([O-])N1C[CH]C(c2ccccc2)CC1 + [H]	419.8
acetyl	CC(=O)C1CCN([N+](=O)[O-])CC1	CC(=O)C1[CH]CN([N+](=O)[O-])CC1 + [H]	421.2
methoxycarbonyl	COC(=O)C1CCN([N+](=O)[O-])CC1	COC(=O)C1[CH]CN([N+](=O)[O-])CC1 + [H]	422.7
amino	NC1CCN([N+](=O)[O-])CC1	NC1[CH]CN([N+](=O)[O-])CC1 + [H]	422.2
hydroxymethyl	O=[N+]([O-])N1CCC(CO)CC1	O=[N+]([O-])N1C[CH]C(CO)CC1 + [H]	421.5
benzyl	O=[N+]([O-])N1CCC(Cc2ccccc2)CC1	O=[N+]([O-])N1C[CH]C(Cc2ccccc2)CC1 + [H]	414.1
tert-butyl	CC(C)(C)C1CCN([N+](=O)[O-])CC1	CC(C)(C)C1[CH]CN([N+](=O)[O-])CC1 + [H]	417.5
hydroxy	O=[N+]([O-])N1CCC(O)CC1	O=[N+]([O-])N1C[CH]C(O)CC1 + [H]	423.8
fluoro	O=[N+]([O-])N1CCC(F)CC1	O=[N+]([O-])N1C[CH]C(F)CC1 + [H]	426.9
cyano	N#CC1CCN([N+](=O)[O-])CC1	N#CC1[CH]CN([N+](=O)[O-])CC1 + [H]	427.4
methyl	CC1CCN([N+](=O)[O-])CC1	CC1[CH]CN([N+](=O)[O-])CC1 + [H]	421.2
chloro	O=[N+]([O-])N1CCC(Cl)CC1	O=[N+]([O-])N1C[CH]C(Cl)CC1 + [H]	418.0
carbamoyl	NC(=O)C1CCN([N+](=O)[O-])CC1	NC(=O)C1[CH]CN([N+](=O)[O-])CC1 + [H]	417.5
trifluoromethyl	O=[N+]([O-])N1CCC(C(F)(F)F)CC1	O=[N+]([O-])N1C[CH]C(C(F)(F)F)CC1 + [H]	425.2
bromo	O=[N+]([O-])N1CCC(Br)CC1	O=[N+]([O-])N1C[CH]C(Br)CC1 + [H]	409.5
aminomethyl	NCC1CCN([N+](=O)[O-])CC1	NCC1[CH]CN([N+](=O)[O-])CC1 + [H]	419.8
cyclopropyl	O=[N+]([O-])N1CCC(C2CC2)CC1	O=[N+]([O-])N1C[CH]C(C2CC2)CC1 + [H]	420.8
acetoxy	CC(=O)OC1CCN([N+](=O)[O-])CC1	CC(=O)OC1[CH]CN([N+](=O)[O-])CC1 + [H]	426.1

substituent	molecule	product	bond dissociation enthalpy (kJ/mol)
dimethylamino	COC(=O)C(NC(=O)c1ccccc1)N(C)C	COC(=O)[CH]N(C)C + [NH]C(=O)c1ccccc1	330.3
trifluoromethyl	COC(=O)C(NC(=O)c1ccccc1)C(F)(F)F	COC(=O)[CH]C(F)(F)F + [NH]C(=O)c1ccccc1	387.2
isopropyl	COC(=O)C(NC(=O)c1ccccc1)C(C)C	COC(=O)[CH]C(C)C + [NH]C(=O)c1ccccc1	377.1
acetyl	COC(=O)C(NC(=O)c1ccccc1)C(C)=O	COC(=O)[CH]C(C)=O + [NH]C(=O)c1ccccc1	367.1
amino	COC(=O)C(N)NC(=O)c1ccccc1	COC(=O)[CH]N + [NH]C(=O)c1ccccc1	325.7
mercapto	COC(=O)C(S)NC(=O)c1ccccc1	COC(=O)[CH]S + [NH]C(=O)c1ccccc1	333.3
methylsulfonyl	COC(=O)C(NC(=O)c1ccccc1)S(C)(=O)=O	COC(=O)[CH]S(C)(=O)=O + [NH]C(=O)c1ccccc1	392.7
carbamoyl	COC(=O)C(NC(=O)c1ccccc1)C(N)=O	COC(=O)[CH]C(N)=O + [NH]C(=O)c1ccccc1	369.6
carboxy	COC(=O)C(NC(=O)c1ccccc1)C(=O)O	COC(=O)[CH]C(=O)O + [NH]C(=O)c1ccccc1	369.9
acetoxy	COC(=O)C(NC(=O)c1ccccc1)OC(C)=O	COC(=O)[CH]OC(C)=O + [NH]C(=O)c1ccccc1	375.2
acetamido	COC(=O)C(NC(C)=O)NC(=O)c1ccccc1	COC(=O)[CH]NC(C)=O + [NH]C(=O)c1ccccc1	339.9
methyl	COC(=O)C(C)NC(=O)c1ccccc1	C[CH]C(=O)OC + [NH]C(=O)c1ccccc1	371.9
chloro	COC(=O)C(Cl)NC(=O)c1ccccc1	COC(=O)[CH]Cl + [NH]C(=O)c1ccccc1	369.2
methylthio	COC(=O)C(NC(=O)c1ccccc1)SC	COC(=O)[CH]SC + [NH]C(=O)c1ccccc1	336.9
hydroxymethyl	COC(=O)C(CO)NC(=O)c1ccccc1	COC(=O)[CH]CO + [NH]C(=O)c1ccccc1	380.3
cyano	COC(=O)C(C#N)NC(=O)c1ccccc1	COC(=O)[CH]C#N + [NH]C(=O)c1ccccc1	341.7
methoxy	COC(=O)C(NC(=O)c1ccccc1)OC	CO[CH]C(=O)OC + [NH]C(=O)c1ccccc1	361.8
formyl	COC(=O)C(C=O)NC(=O)c1ccccc1	COC(=O)[CH]C=O + [NH]C(=O)c1ccccc1	357.0
hydroxy	COC(=O)C(O)NC(=O)c1ccccc1	COC(=O)[CH]O + [NH]C(=O)c1ccccc1	337.1
H	COC(=O)CNC(=O)c1ccccc1	[CH2]C(=O)OC + [NH]C(=O)c1ccccc1	381.2

**Hydrogenation of the C=O bond with [H][H]**

substituent	molecule	product	reaction enthalpy (kJ/mol)
methylsulfinyl	CS(=O)C(=O)CC=O	CS(=O)C(=O)CCO	-89.3
acetoxy	CC(=O)OC(=O)CC=O	CC(=O)OC(=O)CCO	-84.3
H	O=CCC=O	O=CCCO	-89.5
acetamido	CC(=O)NC(=O)CC=O	CC(=O)NC(=O)CCO	-84.8
dimethylamino	CN(C)C(=O)CC=O	CN(C)C(=O)CCO	-88.5
phenoxy	O=CCC(=O)Oc1ccccc1	O=C(CCO)Oc1ccccc1	-89.3
nitro	O=CCC(=O)[N+](=O)[O-]	O=C(CCO)[N+](=O)[O-]	-88.4
methylsulfonyl	CS(=O)(=O)C(=O)CC=O	CS(=O)(=O)C(=O)CCO	-92.8
amino	NC(=O)CC=O	NC(=O)CCO	-82.0
hydroxy	O=CCC(=O)O	O=C(O)CCO	-90.0
trifluoromethoxy	O=CCC(=O)OC(F)(F)F	O=C(CCO)OC(F)(F)F	-92.0
methylthio	CSC(=O)CC=O	CSC(=O)CCO	-86.2
bromo	O=CCC(=O)Br	O=C(Br)CCO	-91.5
methoxy	COC(=O)CC=O	COC(=O)CCO	-89.3
fluoro	O=CCC(=O)F	O=C(F)CCO	-91.5
mercapto	O=CCC(=O)S	O=C(S)CCO	-88.5
chloro	O=CCC(=O)Cl	O=C(Cl)CCO	-91.5